## Electron affinities of radicals (computed, gas phase, 298.15 K, from a machine-learned potential, ±0.02 eV)

{"radical": "[CH2]C(=O)Nc1cc(CN)n[nH]1", "anion": "[CH2-]C(=O)Nc1cc(CN)n[nH]1", "electron_affinity_ev": 2.306}
{"radical": "CC(=O)[N]c1cc(CN)n[nH]1", "anion": "CC(=O)[N-]c1cc(CN)n[nH]1", "electron_affinity_ev": 2.920}
{"radical": "CC(=O)Nc1cc(C[NH])n[nH]1", "anion": "CC(=O)Nc1cc(C[NH-])n[nH]1", "electron_affinity_ev": 0.862}
{"radical": "CC(=O)NC1=CC(CN)=N[N]1", "anion": "CC(=O)Nc1cc(CN)n[n-]1", "electron_affinity_ev": 2.894}
{"radical": "COC(=O)[C](N)C(=O)OCN", "anion": "COC(=O)[C-](N)C(=O)OCN", "electron_affinity_ev": 1.800}
{"radical": "COC(=O)C([NH])C(=O)OCN", "anion": "COC(=O)C([NH-])C(=O)OCN", "electron_affinity_ev": 1.562}
{"radical": "NC(C(=O)[N]CC(=O)O)[N+](=O)[O-]", "anion": "NC(C(=O)[N-]CC(=O)O)[N+](=O)[O-]", "electron_affinity_ev": 4.251}
{"radical": "NC(C(=O)N[CH]C(=O)O)[N+](=O)[O-]", "anion": "NC(C(=O)N[CH-]C(=O)O)[N+](=O)[O-]", "electron_affinity_ev": 2.134}
{"radical": "NC(C(=O)NCC([O])=O)[N+](=O)[O-]", "anion": "NC(C(=O)NCC(=O)[O-])[N+](=O)[O-]", "electron_affinity_ev": 4.384}
{"radical": "[NH]c1ccc(CN=Cc2ccncc2)cc1", "anion": "[NH-]c1ccc(CN=Cc2ccncc2)cc1", "electron_affinity_ev": 1.848}
{"radical": "[O]C=Cc1ccc([N+](=O)[O-])cc1", "anion": "O=[N+]([O-])c1ccc(C=C[O-])cc1", "electron_affinity_ev": 2.920}
{"radical": "[CH2]S(=O)(=O)CCCCCC(N)=O", "anion": "[CH2-]S(=O)(=O)CCCCCC(N)=O", "electron_affinity_ev": 2.669}
{"radical": "CS(=O)(=O)[CH]CCCCC(N)=O", "anion": "CS(=O)(=O)[CH-]CCCCC(N)=O", "electron_affinity_ev": 2.480}
{"radical": "CS(=O)(=O)CCCC[CH]C(N)=O", "anion": "CS(=O)(=O)CCCC[CH-]C(N)=O", "electron_affinity_ev": 1.896}
{"radical": "CS(=O)(=O)CCCCCC([NH])=O", "anion": "CS(=O)(=O)CCCCCC([NH-])=O", "electron_affinity_ev": 3.354}